Bonds broken and formed (computed, isolated molecules, 298.15 K, bond dissociation enthalpies in kcal/mol, ±0.6 kcal/mol):

COC=Cc1ccc(C#N)cc1 + C → COC + C=Cc1ccc(C#N)cc1; broken O-C in COC=Cc1ccc(C#N)cc1 100.9, C-H in C 104.7; formed O-C in COC 83.5, C-H in C=Cc1ccc(C#N)cc1 111.0; ΔH 205.6 - 194.5 = 11.1 kcal/mol

O=[N+]([O-])CCC(CBr)c1ccccc1 + CCl → CC(CC[N+](=O)[O-])c1ccccc1 + ClCBr; broken C-C in O=[N+]([O-])CCC(CBr)c1ccccc1 78.1, C-Cl in CCl 83.6; formed C-C in CC(CC[N+](=O)[O-])c1ccccc1 78.8, C-Cl in ClCBr 79.5; ΔH 161.7 - 158.3 = 3.4 kcal/mol